## Calculated conformers (isolated molecules, atoms numbered as in the SMILES, hydrogens last, ±0.4 kJ/mol)

### CC(C)[C@@]1(CCO)SCC[C@]2(N)CCN[C@]2(S)S1

conformer  shape                                                                                         ΔE (kJ/mol)
1          C1-C2-C4-C5 -82°; C2-C4-C5-C6 57°; C4-C5-C6-O7 68°; C5-C6-O7-H30 -51°; C10-C11-N12-H35 -173°  0.0
2          C1-C2-C4-C5 54°; C2-C4-C5-C6 160°; C4-C5-C6-O7 -82°; C5-C6-O7-H30 44°; C10-C11-N12-H35 76°    5.0
3          C1-C2-C4-C5 -172°; C2-C4-C5-C6 -55°; C4-C5-C6-O7 -85°; C5-C6-O7-H30 52°; C10-C11-N12-H35 71°  9.7
4          C1-C2-C4-C5 -46°; C2-C4-C5-C6 -67°; C4-C5-C6-O7 91°; C5-C6-O7-H30 179°; C10-C11-N12-H35 63°   12.6

### CC(C)[C@@]1(CSC2CCCCC2)C[C@@H](N)[C@H](C(N)=O)CO1

conformer  shape                                                                                                                                                                                                                                  ΔE (kJ/mol)
1          C1-C2-C4-C5 46°; C2-C4-C5-S6 61°; C4-C5-S6-C7 -165°; C5-S6-C7-C8 -65°; C13-C14-N15-H45 -62°; C2 on C4 equatorial; C5 on C4 axial; N15 on C14 equatorial; C17 on C16 equatorial; S6 on C7 equatorial; hydrogen bond N18-H···N15 1.98 Å  0.0
2          C1-C2-C4-C5 47°; C2-C4-C5-S6 59°; C4-C5-S6-C7 98°; C5-S6-C7-C8 -171°; C13-C14-N15-H45 -166°; C2 on C4 equatorial; C5 on C4 axial; N15 on C14 equatorial; C17 on C16 equatorial; S6 on C7 equatorial                                    2.5
3          C1-C2-C4-C5 -180°; C2-C4-C5-S6 -47°; C4-C5-S6-C7 -93°; C5-S6-C7-C8 88°; C13-C14-N15-H45 55°; hydrogen bond N18-H···N15 1.99 Å                                                                                                          26.3
4          C1-C2-C4-C5 47°; C2-C4-C5-S6 59°; C4-C5-S6-C7 178°; C5-S6-C7-C8 -179°; C13-C14-N15-H45 -50°                                                                                                                                            29.6
5          C1-C2-C4-C5 -79°; C2-C4-C5-S6 67°; C4-C5-S6-C7 157°; C5-S6-C7-C8 63°; C13-C14-N15-H45 49°                                                                                                                                              29.6

### CC(C)[C@@]1(CSC2CCCCC2)C[C@H](N)[C@H](C(N)=O)CO1

conformer  shape                                                                                                                                                                                                                                                                  ΔE (kJ/mol)
1          C1-C2-C4-C5 50°; C2-C4-C5-S6 57°; C4-C5-S6-C7 150°; C5-S6-C7-C8 -72°; C13-C14-N15-H45 164°; hydrogen bond N18-H···N15 1.96 Å                                                                                                                                           0.0
2          C1-C2-C4-C5 79°; C2-C4-C5-S6 -178°; C4-C5-S6-C7 74°; C5-S6-C7-C8 56°; C13-C14-N15-H45 53°; C2 on C4 axial; C5 on C4 equatorial; N15 on C14 equatorial; C17 on C16 axial; S6 on C7 equatorial; hydrogen bond N18-H···N15 1.98 Å                                         1.1
3          C1-C2-C4-C5 -57°; C2-C4-C5-S6 -168°; C4-C5-S6-C7 -101°; C5-S6-C7-C8 -14°; C13-C14-N15-H45 -85°; C2 on C4 axial; C5 on C4 equatorial; N15 on C14 equatorial; C17 on C16 axial; S6 on C7 equatorial; hydrogen bond N15-H···O19 2.14 Å; hydrogen bond N18-H···O21 2.07 Å  8.5
4          C1-C2-C4-C5 175°; C2-C4-C5-S6 74°; C4-C5-S6-C7 146°; C5-S6-C7-C8 160°; C13-C14-N15-H45 168°; hydrogen bond N18-H···N15 1.95 Å                                                                                                                                          13.1
5          C1-C2-C4-C5 -174°; C2-C4-C5-S6 -51°; C4-C5-S6-C7 -73°; C5-S6-C7-C8 -176°; C13-C14-N15-H45 -54°                                                                                                                                                                         16.8

### CC(C)[C@@]1(Cl)[C@@H](/C(Cl)=C(\O)c2nn[nH]n2)C[C@@H]2SCN[C@H]21

conformer  shape                                                                                                            ΔE (kJ/mol)
1          C1-C2-C4-Cl5 -45°; C4-C6-C7-Cl8 79°; C7-C9-O10-H30 -178°; C7-C9-C11-N12 176°; hydrogen bond O10-H···N12 2.03 Å   0.0
2          C1-C2-C4-Cl5 -49°; C4-C6-C7-Cl8 79°; C7-C9-O10-H30 -179°; C7-C9-C11-N12 180°; hydrogen bond O10-H···N12 2.03 Å   5.2
3          C1-C2-C4-Cl5 79°; C4-C6-C7-Cl8 80°; C7-C9-O10-H30 -180°; C7-C9-C11-N12 0°; hydrogen bond O10-H···N15 2.06 Å      6.9
4          C1-C2-C4-Cl5 168°; C4-C6-C7-Cl8 87°; C7-C9-O10-H30 -176°; C7-C9-C11-N12 177°; hydrogen bond O10-H···N12 2.03 Å   9.3
5          C1-C2-C4-Cl5 -48°; C4-C6-C7-Cl8 -97°; C7-C9-O10-H30 179°; C7-C9-C11-N12 -180°; hydrogen bond O10-H···N12 2.00 Å  10.6

### CC(C)[C@@]1(Cl)[C@@H](/C(Cl)=C(\O)c2nn[nH]n2)C[C@H]2SCN[C@@H]21

conformer  shape                                                                                                           ΔE (kJ/mol)
1          C1-C2-C4-Cl5 -56°; C4-C6-C7-Cl8 67°; C7-C9-O10-H30 -180°; C7-C9-C11-N12 180°; hydrogen bond O10-H···N12 2.02 Å  0.0
2          C1-C2-C4-Cl5 69°; C4-C6-C7-Cl8 67°; C7-C9-O10-H30 -179°; C7-C9-C11-N12 -2°; hydrogen bond O10-H···N15 2.06 Å    7.4
3          C1-C2-C4-Cl5 47°; C4-C6-C7-Cl8 107°; C7-C9-O10-H30 -177°; C7-C9-C11-N12 178°; hydrogen bond O10-H···N12 2.04 Å  14.3
4          C1-C2-C4-Cl5 69°; C4-C6-C7-Cl8 -118°; C7-C9-O10-H30 178°; C7-C9-C11-N12 0°; hydrogen bond O10-H···N15 2.05 Å    14.9

### CC(C)[C@@]1(Cl)[C@H](/C(Cl)=C(/O)c2nn[nH]n2)C[C@@H]2SCN[C@@H]21

conformer  shape                                                                                                           ΔE (kJ/mol)
1          C1-C2-C4-Cl5 69°; C4-C6-C7-Cl8 -76°; C7-C9-O10-H30 -3°; C7-C9-C11-N12 -17°                                      0.0
2          C1-C2-C4-Cl5 -173°; C4-C6-C7-Cl8 -69°; C7-C9-O10-H30 1°; C7-C9-C11-N12 32°                                      4.0
3          C1-C2-C4-Cl5 -54°; C4-C6-C7-Cl8 -77°; C7-C9-O10-H30 -179°; C7-C9-C11-N12 -4°; hydrogen bond O10-H···N15 2.08 Å  6.2
4          C1-C2-C4-Cl5 173°; C4-C6-C7-Cl8 -72°; C7-C9-O10-H30 0°; C7-C9-C11-N12 28°                                       8.1
5          C1-C2-C4-Cl5 -172°; C4-C6-C7-Cl8 76°; C7-C9-O10-H30 0°; C7-C9-C11-N12 -87°                                      13.8